Computed bond dissociation enthalpies (isolated molecules, 298.15 K, some bonds left out, machine-learned potential, ±0.5 kcal/mol):

COCC1OC1C#N:

bond: radicals formed; bond dissociation enthalpy (kcal/mol)
C-C: COCC1[CH]O1 + [C]#N; 120.8
C-H: COC[C]1OC1C#N + hydrogen atom, [H]; 103.8
C-H: COCC1O[C]1C#N + hydrogen atom, [H]; 100.0
C-H: [CH2]OCC1OC1C#N + hydrogen atom, [H]; 97.0
C-C: [CH2]OC + N#CC1[CH]O1; 93.2
C-H: CO[CH]C1OC1C#N + hydrogen atom, [H]; 92.2
C-O: methyl radical, [CH3] + N#CC1OC1C[O]; 84.3
C-O: methoxy radical, C[O] + [CH2]C1OC1C#N; 82.3

COCC1OC1OC:

C-H: COC[C]1OC1OC + hydrogen atom, [H]; 102.2
C-H: COCC1O[C]1OC + hydrogen atom, [H]; 101.9
C-H: [CH2]OC1OC1COC + hydrogen atom, [H]; 98.1
C-H: [CH2]OCC1OC1OC + hydrogen atom, [H]; 96.0
C-O: COCC1[CH]O1 + methoxy radical, C[O]; 95.7
C-H: CO[CH]C1OC1OC + hydrogen atom, [H]; 92.1
C-C: [CH2]OC + COC1[CH]O1; 91.3
C-O: methyl radical, [CH3] + COC1OC1C[O]; 83.7
C-O: methoxy radical, C[O] + [CH2]C1OC1OC; 82.1

COCC1OC1S(C)=O:

C-H: COC[C]1OC1S(C)=O + hydrogen atom, [H]; 105.0
C-H: [CH2]S(=O)C1OC1COC + hydrogen atom, [H]; 102.6
C-H: COCC1O[C]1S(C)=O + hydrogen atom, [H]; 101.1
C-H: [CH2]OCC1OC1S(C)=O + hydrogen atom, [H]; 97.6
C-C: [CH2]OC + CS(=O)C1[CH]O1; 94.2
C-H: CO[CH]C1OC1S(C)=O + hydrogen atom, [H]; 92.5
C-O: methyl radical, [CH3] + CS(=O)C1OC1C[O]; 85.1
C-O: methoxy radical, C[O] + [CH2]C1OC1S(C)=O; 82.2
C-S: COCC1[CH]O1 + C[S]=O; 57.1
C-S: COCC1OC1[S]=O + methyl radical, [CH3]; 56.4

CP(C)C1OC1N:

C-H: CP(C)C1O[C]1N + hydrogen atom, [H]; 101.9
N-H: CP(C)C1OC1[NH] + hydrogen atom, [H]; 100.5
C-H: [CH2]P(C)C1OC1N + hydrogen atom, [H]; 98.2
C-N: CP(C)C1[CH]O1 + amino radical, [NH2]; 97.2
C-H: CP(C)[C]1OC1N + hydrogen atom, [H]; 95.8
C-P: methyl radical, [CH3] + C[P]C1OC1N; 75.4
C-P: C[P]C + NC1[CH]O1; 75.4